Reaction enthalpies from bond strengths, calculated (isolated molecules, 298.15 K, bond dissociation enthalpies in kcal/mol, machine-learned potential, ±0.5 kcal/mol)

COC(N)c1nn[nH]n1 + hydrogen sulfide, S → Sc1nn[nH]n1 + COCN: ΔH 8.5 kcal/mol
  broken: C-C in COC(N)c1nn[nH]n1 108.3, S-H in hydrogen sulfide, S 90.9
  formed: C-S in Sc1nn[nH]n1 95.9, C-H in COCN 94.8

CC(=O)Oc1ccncc1F + water, O → peracetic acid, CC(=O)OO + 3-fluoropyridine, Fc1cccnc1: ΔH 57.9 kcal/mol
  broken: O-C in CC(=O)Oc1ccncc1F 99.7, O-H in water, O 118.6
  formed: O-O in peracetic acid, CC(=O)OO 45.8, C-H in 3-fluoropyridine, Fc1cccnc1 114.6